Computed reaction enthalpies from bond strengths (gas phase, 298.15 K, bond dissociation enthalpies in kJ/mol, ±3 kJ/mol)

C#CCC(C=C)OCC=CC1CC1 + ClCl -> Cl + C#CC(Cl)C(C=C)OCC=CC1CC1; broken H-C in C#CCC(C=C)OCC=CC1CC1 378, Cl-Cl in ClCl 242; formed H-Cl in Cl 431, C-Cl in C#CC(Cl)C(C=C)OCC=CC1CC1 296; ΔH 620 - 727 = -107 kJ/mol

C#CCC=CCOC(C=C)c1ccc(N)cc1 + O -> C#CCC=CCOO + C=CCc1ccc(N)cc1; broken O-C in C#CCC=CCOC(C=C)c1ccc(N)cc1 271, O-H in O 496; formed O-O in C#CCC=CCOO 185, C-H in C=CCc1ccc(N)cc1 324; ΔH 767 - 509 = 258 kJ/mol